## Geometry of N#Cc1ccc(/C=C/C=C\C=C/[N+](=O)[O-])cc1, C13H10N2O2 (computed, isolated molecules, Å, at the energy minimum)

Rotational constants (GHz): 1.880, 0.117, 0.111

27
N#Cc1ccc(/C=C/C=C\C=C/[N+](=O)[O-])cc1 C13H10N2O2
H -0.589 0.173 -0.541
H 2.006 0.843 0.921
H 1.450 2.508 -0.631
C 0.295 0.737 -0.273
O -2.998 3.909 -4.929
C -0.058 -1.907 1.165
H 0.111 3.528 -2.302
C 1.131 0.254 0.667
H -3.179 1.954 -3.625
N -2.119 3.689 -4.103
N 0.617 -5.581 4.223
C -2.281 2.472 -3.336
C 1.840 -2.488 3.117
H -0.800 -1.698 0.407
C 0.795 -3.378 2.869
C -0.156 -3.081 1.888
C -1.441 2.020 -2.392
H -1.765 1.084 -1.955
C 0.984 -1.000 1.401
H 2.738 -0.625 2.580
C -0.211 2.586 -1.891
H -0.961 -3.776 1.699
O -1.153 4.415 -3.903
C 0.697 -4.596 3.618
C 0.547 1.992 -0.937
C 1.927 -1.314 2.386
H 2.573 -2.721 3.876